Tautomeric equilibria (computed, isolated molecules, 298.15 K, from a machine-learned potential, ±1.4 kJ/mol)

| tautomer A | tautomer B | ΔH (A to B) (kJ/mol) | ΔG (A to B) (kJ/mol) | B at equilibrium (%) |
| --- | --- | --- | --- | --- |
| C=C(O)NCC(=N)N | CC(=O)NCC(=N)N | -105.5 | -108.5 | >99 |
| CC(O)=NCC(=N)N | CC(=O)NCC(=N)N | -47.9 | -51.9 | >99 |
| COC(=O)C=C(N)N | COC(=O)CC(=N)N | 12.8 | 10.9 | 1 |
| COC(O)=CC(=N)N | COC(=O)CC(=N)N | -84.3 | -85.9 | >99 |
| NC(N)=CC(=O)O | N=C(N)CC(=O)O | 12.9 | 10.1 | 2 |
| N=C(N)C=C(O)O | N=C(N)CC(=O)O | -36.0 | -39.8 | >99 |
| CC(C)CC(N)=O | CC(C)CC(=N)O | 50.9 | 53.2 | <1 |
| CC(C)C=C(N)O | CC(C)CC(=N)O | -51.7 | -50.7 | >99 |
| CCCC(N)=O | CCCC(=N)O | 48.9 | 51.8 | <1 |
| CCC=C(N)O | CCCC(=N)O | -52.4 | -50.8 | >99 |
| COC(O)=CC(=N)O | COC(=O)CC(=N)O | -51.3 | -55.2 | >99 |
| COC(=O)C=C(N)O | COC(=O)CC(=N)O | 24.0 | 20.3 | <1 |
| COC(O)=CC(N)=O | COC(=O)CC(=N)O | 11.8 | 12.4 | <1 |
| COC(=O)CC(N)=O | COC(=O)CC(=N)O | 54.0 | 54.5 | <1 |
| COC=C(N)O | COCC(=N)O | -52.1 | -51.0 | >99 |
| COCC(N)=O | COCC(=N)O | 51.2 | 53.6 | <1 |
| CP(C)CC(N)=O | CP(C)CC(=N)O | 48.9 | 52.6 | <1 |
| CP(C)C=C(N)O | CP(C)CC(=N)O | -23.3 | -21.7 | >99 |